## Calculated vibrations (isolated molecules, harmonic)

### C/N=N\CC=O, C3H6N2O

Harmonic vibrations (cm^-1): 50, 88, 172, 204, 368, 451, 516, 650, 713, 924, 974, 980, 1076, 1095, 1166, 1218, 1308, 1402, 1408, 1418, 1479, 1509, 1607, 1788, 2969, 3021, 3032, 3094, 3108, 3169
Zero-point energy: 58.5 kcal/mol
Entropy at 298.15 K (vibrations below 60 cm^-1 counted as 60): 344.9 J/(mol K)
Rotational constants (GHz): 12.889, 1.711, 1.554

### c1cc2c[nH]cc2nc1CNc1cc2nnncc2cn1, C14H11N7

Harmonic vibrations (cm^-1): 15, 36, 47, 74, 110, 149, 154, 183, 214, 220, 241, 338, 342, 398, 427, 440, 458, 492, 514, 534, 542, 564, 582, 590, 610, 631, 646, 663, 669, 741, 747, 751, 789, 792, 803, 812, 816, 849, 864, 874, 911, 935, 941, 980, 983, 988, 991, 1012, 1081, 1129, 1135, 1160, 1165, 1203, 1226, 1248, 1251, 1272, 1289, 1307, 1330, 1346, 1361, 1369, 1402, 1409, 1424, 1456, 1462, 1498, 1507, 1515, 1529, 1579, 1601, 1609, 1623, 1658, 1670, 3021, 3047, 3153, 3158, 3182, 3199, 3206, 3275, 3285, 3584, 3676
Zero-point energy: 151.6 kcal/mol
Entropy at 298.15 K (vibrations below 60 cm^-1 counted as 60): 531.1 J/(mol K)
Rotational constants (GHz): 1.128, 0.110, 0.101

### O=C([C@@H]1CCCCNC1)[C@H]1CCSc2ncncc21, C14H19N3OS

Harmonic vibrations (cm^-1): 10, 40, 44, 62, 82, 138, 144, 178, 207, 231, 260, 292, 301, 325, 341, 344, 367, 389, 411, 435, 459, 492, 517, 553, 592, 610, 657, 688, 708, 716, 759, 776, 786, 820, 840, 854, 872, 882, 915, 950, 952, 967, 989, 1010, 1011, 1025, 1050, 1058, 1075, 1104, 1119, 1131, 1158, 1165, 1188, 1188, 1196, 1203, 1209, 1226, 1259, 1269, 1272, 1290, 1297, 1319, 1336, 1343, 1360, 1362, 1375, 1380, 1388, 1399, 1404, 1417, 1427, 1454, 1477, 1483, 1493, 1494, 1496, 1506, 1511, 1514, 1575, 1613, 1745, 3005, 3015, 3017, 3022, 3027, 3036, 3060, 3061, 3068, 3073, 3077, 3078, 3083, 3092, 3117, 3133, 3140, 3194, 3524
Zero-point energy: 201.8 kcal/mol
Entropy at 298.15 K (vibrations below 60 cm^-1 counted as 60): 545.4 J/(mol K)
Rotational constants (GHz): 0.557, 0.247, 0.222

### O=C(CSC/C=N/O)Nc1ncnn1C[C@@H]1CCCCN1, C12H20N6O2S

Harmonic vibrations (cm^-1): 24, 34, 40, 51, 68, 77, 82, 93, 127, 134, 151, 188, 206, 219, 236, 262, 272, 299, 317, 334, 337, 390, 398, 423, 449, 461, 473, 493, 533, 548, 577, 617, 674, 734, 751, 754, 791, 798, 819, 829, 844, 865, 870, 878, 900, 910, 944, 954, 955, 968, 983, 984, 994, 996, 1069, 1081, 1090, 1114, 1128, 1144, 1158, 1184, 1192, 1220, 1221, 1227, 1246, 1254, 1264, 1285, 1296, 1299, 1305, 1329, 1356, 1367, 1377, 1381, 1384, 1392, 1399, 1419, 1422, 1437, 1444, 1457, 1479, 1480, 1481, 1491, 1496, 1506, 1518, 1576, 1615, 1689, 1753, 3000, 3020, 3026, 3028, 3037, 3052, 3055, 3072, 3076, 3081, 3086, 3101, 3112, 3131, 3136, 3153, 3267, 3270, 3436, 3820
Zero-point energy: 213.1 kcal/mol
Entropy at 298.15 K (vibrations below 60 cm^-1 counted as 60): 622.6 J/(mol K)
Rotational constants (GHz): 0.403, 0.205, 0.165

### O=C(CSC/C=N\O)Nc1ncnn1C[C@@H]1CCCCN1, C12H20N6O2S

Harmonic vibrations (cm^-1): 9, 15, 41, 42, 51, 61, 73, 76, 107, 122, 145, 168, 189, 224, 248, 277, 284, 309, 338, 348, 360, 412, 426, 449, 462, 472, 482, 493, 532, 548, 577, 640, 668, 684, 718, 725, 757, 769, 800, 829, 845, 852, 872, 875, 900, 902, 912, 920, 928, 952, 957, 981, 996, 1008, 1051, 1079, 1083, 1113, 1130, 1162, 1169, 1177, 1180, 1223, 1227, 1240, 1249, 1255, 1275, 1290, 1302, 1306, 1325, 1336, 1342, 1363, 1368, 1375, 1383, 1386, 1390, 1404, 1423, 1433, 1450, 1453, 1458, 1478, 1483, 1489, 1498, 1510, 1515, 1553, 1593, 1697, 1758, 2867, 2932, 3021, 3028, 3041, 3076, 3077, 3078, 3084, 3084, 3090, 3094, 3140, 3140, 3153, 3196, 3272, 3523, 3606, 3841
Zero-point energy: 213.2 kcal/mol
Entropy at 298.15 K (vibrations below 60 cm^-1 counted as 60): 629.3 J/(mol K)
Rotational constants (GHz): 0.432, 0.187, 0.161

### O=CCC(=O)Cc1ccccc1, C10H10O2

Harmonic vibrations (cm^-1): 31, 52, 65, 80, 112, 171, 251, 331, 355, 412, 443, 479, 520, 611, 628, 689, 714, 740, 761, 794, 850, 866, 933, 934, 970, 993, 1009, 1019, 1031, 1051, 1100, 1168, 1176, 1194, 1201, 1227, 1267, 1316, 1330, 1341, 1366, 1420, 1440, 1463, 1489, 1534, 1632, 1653, 1767, 1780, 2943, 3037, 3062, 3098, 3122, 3168, 3178, 3188, 3197, 3209
Zero-point energy: 110.0 kcal/mol
Entropy at 298.15 K (vibrations below 60 cm^-1 counted as 60): 441.7 J/(mol K)
Rotational constants (GHz): 1.584, 0.675, 0.551